**Computed bonds broken and formed (isolated molecules, 298.15 K, bond dissociation enthalpies in kcal/mol, ±0.6 kcal/mol)**

CN(C)CNC(=O)NCC#N + ammonia (N) -> N#CCNC(=O)NN + trimethylamine (CN(C)C): ΔH 30.1 kcal/mol
  broken: N-C in CN(C)CNC(=O)NCC#N 89.5, N-H in ammonia (N) 107.2
  formed: N-N in N#CCNC(=O)NN 74.2, C-H in trimethylamine (CN(C)C) 92.4

CC(C)N1CCC(CN)CC1=O + ammonia (N) -> hydrazine (NN) + CC1CCN(C(C)C)C(=O)C1: ΔH 25.7 kcal/mol
  broken: N-C in CC(C)N1CCC(CN)CC1=O 86.2, N-H in ammonia (N) 107.2
  formed: N-N in hydrazine (NN) 65.4, C-H in CC1CCN(C(C)C)C(=O)C1 102.3